## Conformers (computed, gas phase, atoms numbered as in the SMILES, hydrogens last, ±0.1 kcal/mol)

### CO[C@]12[C@H](C)C[C@@](O)(N/C=N\O)[C@@H]1N[C@]1(O)O[C@H]21

conformer	shape	relative energy (kcal/mol)
1	C1-O2-C3-C4 -94°; C6-C7-O8-H28 -62°; C6-C7-N9-C10 57°; C7-N9-C10-N11 158°; C10-N11-O12-H31 -179°; hydrogen bond O8-H···O2 1.89 Å	0.00
2	C1-O2-C3-C4 -94°; C6-C7-O8-H28 -69°; C6-C7-N9-C10 -59°; C7-N9-C10-N11 -156°; C10-N11-O12-H31 175°; hydrogen bond O8-H···O2 1.91 Å	0.78
3	C1-O2-C3-C4 -94°; C6-C7-O8-H28 -69°; C6-C7-N9-C10 -81°; C7-N9-C10-N11 154°; C10-N11-O12-H31 -179°; hydrogen bond O8-H···O2 1.91 Å	1.76
4	C1-O2-C3-C4 -95°; C6-C7-O8-H28 -70°; C6-C7-N9-C10 -176°; C7-N9-C10-N11 165°; C10-N11-O12-H31 -176°; hydrogen bond O8-H···O2 1.90 Å	3.37
5	C1-O2-C3-C4 -94°; C6-C7-O8-H28 -73°; C6-C7-N9-C10 22°; C7-N9-C10-N11 41°; C10-N11-O12-H31 174°; hydrogen bond O8-H···O2 1.89 Å	5.12

### CO[C@]12[C@H](N[C@@]3(O)O[C@@H]13)[C@@](O)(N/C=N\O)C[C@H]2C

conformer	shape	relative energy (kcal/mol)
1	C1-O2-C3-C4 60°; N5-C6-O7-H24 159°; C4-C10-O11-H26 -39°; C4-C10-N12-C13 175°; C10-N12-C13-N14 158°; hydrogen bond O11-H···O8 1.90 Å	0.00
2	C1-O2-C3-C4 59°; N5-C6-O7-H24 160°; C4-C10-O11-H26 -34°; C4-C10-N12-C13 -77°; C10-N12-C13-N14 159°; hydrogen bond O11-H···O8 1.84 Å	0.15
3	C1-O2-C3-C4 61°; N5-C6-O7-H24 149°; C4-C10-O11-H26 31°; C4-C10-N12-C13 172°; C10-N12-C13-N14 158°; hydrogen bond O11-H···N5 2.12 Å	1.49
4	C1-O2-C3-C4 -48°; N5-C6-O7-H24 -36°; C4-C10-O11-H26 -42°; C4-C10-N12-C13 -53°; C10-N12-C13-N14 -156°; hydrogen bond O11-H···O8 1.93 Å	2.50
5	C1-O2-C3-C4 57°; N5-C6-O7-H24 70°; C4-C10-O11-H26 -11°; C4-C10-N12-C13 179°; C10-N12-C13-N14 157°; hydrogen bond O11-H···N5 1.99 Å	3.54

### CCc1nncc(Nc2cccc(/C=C/O)c2)c1OC(F)(F)F

conformer	shape	relative energy (kcal/mol)
1	C1-C2-C3-N4 64°; C6-C7-N8-C9 4°; C7-N8-C9-C10 -136°; C12-C13-C14-C15 160°; C14-C15-O16-H36 -1°	0.00
2	C1-C2-C3-N4 -94°; C6-C7-N8-C9 -23°; C7-N8-C9-C10 150°; C12-C13-C14-C15 12°; C14-C15-O16-H36 1°	0.33
3	C1-C2-C3-N4 -94°; C6-C7-N8-C9 -19°; C7-N8-C9-C10 -39°; C12-C13-C14-C15 -159°; C14-C15-O16-H36 2°	0.51
4	C1-C2-C3-N4 95°; C6-C7-N8-C9 20°; C7-N8-C9-C10 35°; C12-C13-C14-C15 -15°; C14-C15-O16-H36 -1°	0.54
5	C1-C2-C3-N4 -96°; C6-C7-N8-C9 10°; C7-N8-C9-C10 -139°; C12-C13-C14-C15 17°; C14-C15-O16-H36 -176°	1.26